Computed tautomeric equilibria (gas phase, 298.15 K, ±0.02 eV)

tautomer A: tautomer B; ΔH (A to B) (eV); ΔG (A to B) (eV)
COC(=O)C=C(NCc1ccc(C)cc1)OC: COC(=O)CC(=NCc1ccc(C)cc1)OC; 0.036; 0.046
COC(=O)C=C(NCc1ccco1)OC: COC(=O)CC(=NCc1ccco1)OC; 0.053; 0.065
COC(O)=CN=C(C)OC: COC(=O)CN=C(C)OC; -0.791; -0.812
COC(O)=CN=C(CC1CC1)OC: COC(=O)CN=C(CC1CC1)OC; -0.829; -0.817
COC(O)=CN=C(CN)OC: COC(=O)CN=C(CN)OC; -0.862; -0.859
COC(O)=CN=C(C[Si](C)(C)C)OC: COC(=O)CN=C(C[Si](C)(C)C)OC; -0.832; -0.817
COC(C)=NCC(=N)O: COC(C)=NCC(N)=O; -0.529; -0.546
COC(C)=NC=C(N)O: COC(C)=NCC(N)=O; -0.776; -0.796
COC(C)=NCC=C(O)O: COC(C)=NCCC(=O)O; -0.914; -0.908